# Computed conformers of C=Cc1nccc(B(O)O)n1 (gas phase, atoms numbered as in the SMILES, hydrogens last, from a machine-learned potential, ±0.4 kJ/mol)

conformer: shape, ΔE (kJ/mol)
- 1: C1-C2-C3-N4 0°; C6-C7-B8-O9 179°; C7-B8-O9-H17 0°; C7-B8-O10-H18 -180°; hydrogen bond O9-H···N11 2.24 Å, 0.0
- 2: C1-C2-C3-N4 -179°; C6-C7-B8-O9 -179°; C7-B8-O9-H17 0°; C7-B8-O10-H18 180°; hydrogen bond O9-H···N11 2.25 Å, 1.4
- 3: C1-C2-C3-N4 0°; C6-C7-B8-O9 179°; C7-B8-O9-H17 0°; C7-B8-O10-H18 0°; hydrogen bond O9-H···N11 2.19 Å, 14.9

18
C=Cc1nccc(B(O)O)n1 conformer 1, 0.0 kJ/mol
C -0.2013 -2.5249 -2.5304
C 0.3452 -1.4374 -1.9834
C -0.1394 -0.8242 -0.7396
N -1.1905 -1.3849 -0.1214
C -1.6022 -0.8003 0.9977
C -0.9900 0.3341 1.5191
C 0.0925 0.8471 0.8192
B 0.9192 2.1200 1.2499
O 1.9643 2.5101 0.4847
O 0.5632 2.7914 2.3738
N 0.5177 0.2612 -0.3184
H 0.1901 -2.9392 -3.4473
H -1.0467 -3.0087 -2.0636
H 1.1914 -0.9416 -2.4382
H -2.4506 -1.2562 1.4923
H -1.3346 0.8005 2.4297
H 2.0422 1.9048 -0.2634
H 1.1296 3.5480 2.5393

18
C=Cc1nccc(B(O)O)n1 conformer 2, 1.4 kJ/mol
C -1.0932 -2.5753 -1.5119
C 0.0489 -1.9248 -1.7405
C 0.4809 -0.7335 -0.9964
N 1.6502 -0.2002 -1.3798
C 2.0563 0.8830 -0.7189
C 1.3210 1.4443 0.3136
C 0.1205 0.8253 0.6470
B -0.8466 1.3145 1.7943
O -1.9807 0.6174 2.0363
O -0.5186 2.4191 2.5099
N -0.2975 -0.2685 -0.0123
H -1.3592 -3.4446 -2.0940
H -1.7752 -2.2449 -0.7427
H 0.7356 -2.2477 -2.5104
H 3.0012 1.3078 -1.0326
H 1.6567 2.3233 0.8427
H -2.0245 -0.1230 1.4188
H -1.1759 2.6281 3.1768

18
C=Cc1nccc(B(O)O)n1 conformer 3, 14.9 kJ/mol
C -2.5559 0.7512 2.3397
C -1.5128 1.1114 1.5895
C -0.7946 0.1844 0.7054
N -1.2144 -1.0900 0.6447
C -0.5407 -1.8956 -0.1647
C 0.5471 -1.4626 -0.9161
C 0.9202 -0.1307 -0.7975
B 2.1257 0.5735 -1.5580
O 2.3300 1.8852 -1.3278
O 2.9550 -0.0674 -2.4214
N 0.2354 0.6926 0.0228
H -3.0522 1.4673 2.9770
H -2.9206 -0.2653 2.3217
H -1.1340 2.1237 1.5957
H -0.8812 -2.9224 -0.2138
H 1.0700 -2.1516 -1.5648
H 1.6668 2.1917 -0.6971
H 2.7564 -0.9954 -2.5354